Computed bond lengths and angles (gas phase, atoms numbered as in the SMILES, hydrogens last)

Fc1ccc([C@H]2CC[C@@H]2S)cc1:

bond: length (Å)
F1-C2: 1.344
C2:C3: 1.384
C3:C4: 1.389
C4:C5: 1.397
C5-C6: 1.495
C6-C7: 1.550
C7-C8: 1.544
C8-C9: 1.540
C9-S10: 1.796
C5:C11: 1.394
C11:C12: 1.391
C12:C2: 1.381
C9-C6: 1.550
C3-H13: 1.080
C4-H14: 1.082
C6-H15: 1.092
C7-H16: 1.089
C7-H17: 1.087
C8-H18: 1.089
C8-H19: 1.087
C9-H20: 1.091
S10-H21: 1.339
C11-H22: 1.082
C12-H23: 1.080

angle: value (degrees)
F1-C2-C3: 118.8
F1-C2-C12: 119.0
C3-C2-C12: 122.1
C2-C3-C4: 118.5
C3-C4-C5: 121.3
C4-C5-C6: 121.0
C4-C5-C11: 118.3
C6-C5-C11: 120.7
C5-C6-C7: 121.2
C5-C6-C9: 119.4
C7-C6-C9: 87.0
C6-C7-C8: 88.6
C7-C8-C9: 87.5
C8-C9-S10: 121.4

C/C(=N/Cc1[nH]nc(F)c1[N+](=O)[O-])[C@H]1O[C@H]2NCC[C@H]21:

bond: length (Å)
C1-C2: 1.494
C2=N3: 1.277
N3-C4: 1.456
C4-C5: 1.491
C5:N6: 1.334
N6:N7: 1.356
N7:C8: 1.309
C8-F9: 1.309
C8:C10: 1.411
C10-N11: 1.420
N11=O12: 1.232
N11-O13: 1.221
C2-C14: 1.506
C14-O15: 1.438
O15-C16: 1.448
C16-N17: 1.424
N17-C18: 1.467
C18-C19: 1.541
C19-C20: 1.527
C10:C5: 1.387
C20-C14: 1.543
C20-C16: 1.552
C1-H21: 1.089
C1-H22: 1.086
C1-H23: 1.090
C4-H24: 1.092
C4-H25: 1.094
N6-H26: 1.007
C14-H27: 1.096
C16-H28: 1.088
N17-H29: 1.010
C18-H30: 1.087
C18-H31: 1.089
C19-H32: 1.090
C19-H33: 1.090
C20-H34: 1.086

angle: value (degrees)
C1-C2-N3: 119.5
C1-C2-C14: 117.7
N3-C2-C14: 122.7
C2-N3-C4: 117.8
N3-C4-C5: 108.2
C4-C5-N6: 121.7
C4-C5-C10: 133.4
N6-C5-C10: 104.9
C5-N6-N7: 114.6
N6-N7-C8: 103.5
N7-C8-F9: 120.5
N7-C8-C10: 112.2
F9-C8-C10: 127.3
C8-C10-N11: 129.5

C/C(=N\Cc1[nH]nc(F)c1[N+](=O)[O-])[C@H]1O[C@H]2NCC[C@H]21:

bond: length (Å)
C1-C2: 1.504
C2=N3: 1.271
N3-C4: 1.453
C4-C5: 1.492
C5:N6: 1.334
N6:N7: 1.356
N7:C8: 1.309
C8-F9: 1.309
C8:C10: 1.411
C10-N11: 1.420
N11=O12: 1.232
N11-O13: 1.221
C2-C14: 1.499
C14-O15: 1.426
O15-C16: 1.469
C16-N17: 1.415
N17-C18: 1.464
C18-C19: 1.531
C19-C20: 1.530
C10:C5: 1.387
C20-C14: 1.545
C20-C16: 1.539
C1-H21: 1.090
C1-H22: 1.091
C1-H23: 1.088
C4-H24: 1.093
C4-H25: 1.093
N6-H26: 1.008
C14-H27: 1.097
C16-H28: 1.087
N17-H29: 1.010
C18-H30: 1.093
C18-H31: 1.088
C19-H32: 1.090
C19-H33: 1.089
C20-H34: 1.085

angle: value (degrees)
C1-C2-N3: 125.4
C1-C2-C14: 115.3
N3-C2-C14: 119.3
C2-N3-C4: 118.2
N3-C4-C5: 107.4
C4-C5-N6: 121.2
C4-C5-C10: 133.8
N6-C5-C10: 105.0
C5-N6-N7: 114.5
N6-N7-C8: 103.5
N7-C8-F9: 120.5
N7-C8-C10: 112.2
F9-C8-C10: 127.3
C8-C10-N11: 129.5